Conformers, calculated (gas phase, atoms numbered as in the SMILES, hydrogens last, ±0.4 kJ/mol):

COC[C@@](N)(C#N)Cc1ccccc1:

| conformer | shape | energy above the lowest (kJ/mol) |
| --- | --- | --- |
| 1 | C1-O2-C3-C4 -179°; O2-C3-C4-N5 -58°; C3-C4-N5-H20 176°; C3-C4-C8-C9 177°; C4-C8-C9-C10 88° | 0.00 |
| 2 | C1-O2-C3-C4 -178°; O2-C3-C4-N5 -57°; C3-C4-N5-H20 55°; C3-C4-C8-C9 -55°; C4-C8-C9-C10 -81° | 3.18 |
| 3 | C1-O2-C3-C4 178°; O2-C3-C4-N5 60°; C3-C4-N5-H20 -52°; C3-C4-C8-C9 -52°; C4-C8-C9-C10 -83° | 5.31 |
| 4 | C1-O2-C3-C4 -176°; O2-C3-C4-N5 62°; C3-C4-N5-H20 -173°; C3-C4-C8-C9 176°; C4-C8-C9-C10 -94° | 5.75 |

COC[C@@](N)(C#N)NC(C)=O:

| conformer | shape | energy above the lowest (kJ/mol) |
| --- | --- | --- |
| 1 | C1-O2-C3-C4 175°; O2-C3-C4-N5 171°; C3-C4-N5-H17 -65°; C3-C4-N8-C9 180°; C4-N8-C9-C10 170°; hydrogen bond N5-H···O11 2.25 Å | 0.00 |
| 2 | C1-O2-C3-C4 178°; O2-C3-C4-N5 177°; C3-C4-N5-H17 171°; C3-C4-N8-C9 64°; C4-N8-C9-C10 -172°; hydrogen bond N5-H···O11 2.18 Å | 3.34 |
| 3 | C1-O2-C3-C4 -106°; O2-C3-C4-N5 -58°; C3-C4-N5-H17 160°; C3-C4-N8-C9 -66°; C4-N8-C9-C10 178° | 6.24 |
| 4 | C1-O2-C3-C4 176°; O2-C3-C4-N5 52°; C3-C4-N5-H17 87°; C3-C4-N8-C9 -61°; C4-N8-C9-C10 -174°; hydrogen bond N5-H···O2 2.23 Å | 9.46 |
| 5 | C1-O2-C3-C4 105°; O2-C3-C4-N5 51°; C3-C4-N5-H17 -34°; C3-C4-N8-C9 -63°; C4-N8-C9-C10 -170°; hydrogen bond N5-H···O2 2.26 Å | 10.37 |